Computed proton affinities (gas phase, 298.15 K, machine-learned potential, ±2 kJ/mol)

C=CC1CCOCC1:

ion formed	atom	proton affinity (kJ/mol)
C=CC1CC[OH+]CC1	O	825.6

CCc1ncc(C(C)=O)cn1:

ion formed	atom	proton affinity (kJ/mol)
CCc1ncc(C(C)=O)c[nH+]1	N	906.8
CCc1ncc(C(C)=[OH+])cn1	O	829.0

CCOC(=O)CCc1ccccc1:

ion formed	atom	proton affinity (kJ/mol)
CCOC(=[OH+])CCc1ccccc1	O	875.2
CC[OH+]C(=O)CCc1ccccc1	O	805.2